# Tautomers, calculated (gas phase, 298.15 K, machine-learned potential, ±0.03 eV)

tautomer A: tautomer B | ΔH (A to B) (eV) | ΔG (A to B) (eV)
N#Cc1ccc(C(O)CC(O)=CCN)cc1: N#Cc1ccc(C(O)CC(=O)CCN)cc1 | -0.305 | -0.347
N#Cc1ccc(C(O)C=C(O)CCN)cc1: N#Cc1ccc(C(O)CC(=O)CCN)cc1 | -0.395 | -0.426
N#Cc1ccc(CC(O)=CC(O)C2CCC2)cc1: N#Cc1ccc(CC(=O)CC(O)C2CCC2)cc1 | -0.410 | -0.424
N#Cc1ccc(C=C(O)CC(O)C2CCC2)cc1: N#Cc1ccc(CC(=O)CC(O)C2CCC2)cc1 | -0.219 | -0.228